# Enthalpies of isomers of C10H16O, computed (isolated molecules, 298.15 K, machine-learned potential, ±0.009 eV)

isomer,enthalpy above the lowest of these (eV)
CCCC(=O)/C=C/C1CCC1,0.000
CCCC(=O)/C=C\C1CCC1,0.086